# Calculated geometry and vibrations of C#CC(=O)C(=O)S(C)(=O)=O, C5H4O4S (isolated molecules, Å, at the energy minimum)

14
C#CC(=O)C(=O)S(C)(=O)=O
H 2.3677 -1.0951 -0.9445
O -0.7923 -2.2380 0.0715
S 0.0372 -1.3618 -0.6952
C 1.7231 -1.8160 -0.4524
C -1.3988 3.3305 1.3423
H 1.8086 -2.7936 -0.9223
C -1.3635 0.9820 0.1185
C -1.3975 2.2630 0.7818
O -0.1853 -1.1393 -2.0897
H 1.9322 -1.8802 0.6103
O 0.9862 0.7372 0.6374
H -1.4146 4.2742 1.8311
O -2.3052 0.4579 -0.4215
C 0.0024 0.2792 0.1327

Frequencies (harmonic, cm-1): 24, 72, 101, 159, 167, 201, 208, 236, 309, 333, 358, 453, 464, 534, 549, 668, 690, 715, 744, 774, 921, 973, 975, 1179, 1227, 1353, 1392, 1454, 1458, 1735, 1784, 2158, 3068, 3173, 3192, 3454
Zero-point energy: 222.8 kJ/mol
Entropy at 298.15 K (vibrations below 60 cm^-1 counted as 60): 428.3 J/(mol K)
Rotational constants (GHz): 2.447, 0.805, 0.691